**Electron affinities of radicals (calculated, isolated molecules, 298.15 K, machine-learned potential, ±3 kJ/mol)**

radical: anion | electron affinity (kJ/mol)
CC(=O)C1CCC[C](C#N)O1: CC(=O)C1CCC[C-](C#N)O1 | 149
Cc1ccc(C2[N]C2B(O)O)cc1: Cc1ccc(C2[N-]C2B(O)O)cc1 | 175
CC(C)(C)c1ccoc1S(=O)(=O)[C]1CCCCCC1: CC(C)(C)c1ccoc1S(=O)(=O)[C-]1CCCCCC1 | 192
[CH2]C(=O)C1CCCC(C#N)O1: [CH2-]C(=O)C1CCCC(C#N)O1 | 209
CSc1cc(NCC2CCC(O)c3cncnc32)ccc1[O]: CSc1cc(NCC2CCC(O)c3cncnc32)ccc1[O-] | 221
CSc1cc([N]CC2CCC(O)c3cncnc32)ccc1O: CSc1cc([N-]CC2CCC(O)c3cncnc32)ccc1O | 221
CSc1cc(NCC2CCC([O])c3cncnc32)ccc1O: CSc1cc(NCC2CCC([O-])c3cncnc32)ccc1O | 273
Cc1ccc(C2NC2B([O])O)cc1: Cc1ccc(C2NC2B([O-])O)cc1 | 328